# Tautomers (calculated, isolated molecules, 298.15 K, ±1.9 kJ/mol)

tautomer A,tautomer B,ΔH (A to B) (kJ/mol),ΔG (A to B) (kJ/mol)
COC1=CC2=CC=CC(C=O)C2=N1,COc1cc2cccc(C=O)c2[nH]1,-166,-163
COC1=Cc2cccc(=CO)c2=N1,COc1cc2cccc(C=O)c2[nH]1,-84,-87
C=C(O)CC(C)(C)C(=C)O,CC(=O)CC(C)(C)C(C)=O,-107,-112
C=C(O)C(C)(C)C=C(C)O,CC(=O)CC(C)(C)C(C)=O,-97,-103
CC(=O)C(C)(C)C=C(C)O,CC(=O)CC(C)(C)C(C)=O,-38,-42
C=C(O)C(C)(C)CC(C)=O,CC(=O)CC(C)(C)C(C)=O,-53,-58